# Calculated conformers (gas phase, atoms numbered as in the SMILES, hydrogens last, ±0.1 kcal/mol)

## N#Cc1ccc([C@@H]2CC[C@@H]2O)cc1

| conformer | shape | energy above the lowest (kcal/mol) |
| --- | --- | --- |
| 1 | C5-C6-C7-C8 6°; C9-C10-O11-H22 -56° | 0.00 |
| 2 | C5-C6-C7-C8 -143°; C9-C10-O11-H22 -166° | 0.44 |
| 3 | C5-C6-C7-C8 20°; C9-C10-O11-H22 176° | 1.54 |
| 4 | C5-C6-C7-C8 42°; C9-C10-O11-H22 72° | 1.70 |
| 5 | C5-C6-C7-C8 -28°; C9-C10-O11-H22 -54° | 2.18 |

## N#Cc1ccc([C@@H]2CC[C@H]2O)cc1

| conformer | shape | energy above the lowest (kcal/mol) |
| --- | --- | --- |
| 1 | C5-C6-C7-C8 -37°; C9-C10-O11-H22 50° | 0.00 |
| 2 | C5-C6-C7-C8 -132°; C9-C10-O11-H22 -173° | 0.19 |
| 3 | C5-C6-C7-C8 -134°; C9-C10-O11-H22 -86° | 0.58 |
| 4 | C5-C6-C7-C8 -147°; C9-C10-O11-H22 175° | 3.33 |
| 5 | C5-C6-C7-C8 23°; C9-C10-O11-H22 42° | 4.24 |

## C=C[C@@H]1O[C@@H]1Cc1ccccc1

| conformer | shape | energy above the lowest (kcal/mol) |
| --- | --- | --- |
| 1 | C1-C2-C3-O4 -4°; O4-C5-C6-C7 -164°; C5-C6-C7-C8 -82° | 0.00 |
| 2 | C1-C2-C3-O4 -2°; O4-C5-C6-C7 -169°; C5-C6-C7-C8 80° | 0.03 |
| 3 | C1-C2-C3-O4 -143°; O4-C5-C6-C7 -167°; C5-C6-C7-C8 69° | 0.14 |
| 4 | C1-C2-C3-O4 -143°; O4-C5-C6-C7 -165°; C5-C6-C7-C8 92° | 0.30 |
| 5 | C1-C2-C3-O4 -3°; O4-C5-C6-C7 76°; C5-C6-C7-C8 113° | 0.33 |

## CO[C@@H]1CCNC[C@@H]1/C=N/O

| conformer | shape | energy above the lowest (kcal/mol) |
| --- | --- | --- |
| 1 | C1-O2-C3-C4 -173°; C7-C8-C9-N10 119°; C9-N10-O11-H25 -180°; O2 on C3 equatorial; C9 on C8 axial | 0.00 |
| 2 | C1-O2-C3-C4 -81°; C7-C8-C9-N10 122°; C9-N10-O11-H25 -180°; O2 on C3 axial; C9 on C8 equatorial | 0.04 |
| 3 | C1-O2-C3-C4 -79°; C7-C8-C9-N10 119°; C9-N10-O11-H25 -180°; O2 on C3 axial; C9 on C8 equatorial | 0.45 |
| 4 | C1-O2-C3-C4 -77°; C7-C8-C9-N10 9°; C9-N10-O11-H25 178°; O2 on C3 axial; C9 on C8 equatorial | 0.74 |